**Calculated geometry (gas phase, Å, at the energy minimum)**

C=CC(=O)C1CC1, C6H8O:

Rotational constants (GHz): 5.094, 1.936, 1.573

15
C=CC(=O)C1CC1
C 2.4479 0.6908 -0.0389
C 1.7432 -0.0390 -0.9068
C 0.3061 -0.3815 -0.7852
O -0.2183 -1.0490 -1.6611
C -0.4768 0.0853 0.3857
C -1.9337 0.4082 0.1286
C -1.5809 -0.8348 0.8614
H 3.4954 0.8915 -0.2109
H 2.0117 1.1068 0.8569
H 2.2082 -0.4419 -1.7973
H 0.0297 0.6709 1.1348
H -2.2558 0.2994 -0.8954
H -2.3523 1.2342 0.6815
H -1.7550 -0.8761 1.9250
H -1.6695 -1.7648 0.3216

CC(C)CC(=O)CN(C)C, C8H17NO:

Rotational constants (GHz): 2.185, 0.674, 0.645

27
CC(C)CC(=O)CN(C)C
C -0.3264 -1.3430 2.2459
C -0.0007 0.1454 2.2782
C -1.0368 0.9039 3.0977
C 0.0682 0.7140 0.8680
C 1.2405 0.2208 0.0536
O 2.2015 -0.3222 0.5539
C 1.2104 0.4966 -1.4423
N -0.0681 0.1731 -2.0480
C -0.1101 0.6445 -3.4207
C -0.2932 -1.2622 -2.0022
H 0.4304 -1.9018 1.6976
H -0.3789 -1.7505 3.2552
H -1.2958 -1.5086 1.7695
H 0.9804 0.2720 2.7398
H -0.7997 1.9667 3.1538
H -2.0279 0.8045 2.6506
H -1.0898 0.5153 4.1144
H 0.1637 1.8059 0.8968
H -0.8519 0.5198 0.3122
H 2.0481 -0.0539 -1.8945
H 1.3959 1.5657 -1.5788
H 0.0184 1.7253 -3.4417
H -1.0773 0.4023 -3.8575
H 0.6745 0.1886 -4.0435
H -0.2968 -1.6093 -0.9687
H -1.2615 -1.4927 -2.4424
H 0.4829 -1.8202 -2.5470

C=Cc1cc(F)no1, C5H4FNO:

Rotational constants (GHz): 7.643, 1.290, 1.103

12
C=Cc1cc(F)no1
C -1.9680 0.8349 -0.9845
C -0.8668 0.0853 -1.0802
C 0.0961 -0.0698 -0.0086
C 1.2609 -0.7677 0.0733
C 1.6895 -0.4815 1.3875
F 2.7876 -0.9293 1.9559
N 0.8919 0.3004 2.0525
O -0.1388 0.5691 1.1560
H -2.2001 1.3761 -0.0792
H -2.6519 0.9155 -1.8149
H -0.6378 -0.4541 -1.9886
H 1.7372 -1.3789 -0.6691

C#C/C=N/OC(=O)Cc1ccc([N+](=O)[O-])cc1, C11H8N2O4:

Rotational constants (GHz): 0.648, 0.275, 0.209

25
C#C/C=N/OC(=O)Cc1ccc([N+](=O)[O-])cc1
C 3.6964 -1.6159 2.5657
C 3.4524 -0.7277 1.7874
C 3.2241 0.3087 0.8408
N 2.0966 0.9168 0.8536
O 2.1010 1.8937 -0.1532
C 0.9000 2.5477 -0.2980
O 0.8443 3.3999 -1.1336
C -0.2608 2.1098 0.5627
C -0.8823 0.8503 0.0046
C -0.8535 -0.3440 0.7217
C -1.4318 -1.4944 0.2021
C -2.0324 -1.4272 -1.0444
N -2.6482 -2.6390 -1.5994
O -3.2021 -2.5464 -2.6846
O -2.5695 -3.6664 -0.9418
C -2.0738 -0.2563 -1.7856
C -1.4920 0.8836 -1.2508
H 3.9015 -2.3955 3.2573
H 3.9966 0.5686 0.1249
H 0.0550 1.9524 1.5887
H -0.9753 2.9287 0.5199
H -0.3672 -0.3761 1.6860
H -1.4209 -2.4284 0.7409
H -2.5521 -0.2508 -2.7520
H -1.5062 1.8079 -1.8129

C#C/C=N\OC(=O)Cc1ccc([N+](=O)[O-])cc1, C11H8N2O4:

Rotational constants (GHz): 0.752, 0.263, 0.215

25
C#C/C=N\OC(=O)Cc1ccc([N+](=O)[O-])cc1
C -2.4583 1.6869 -2.5560
C -2.9689 0.7363 -2.0165
C -3.6035 -0.4010 -1.4390
N -3.3550 -0.9147 -0.2904
O -2.3593 -0.1637 0.3519
C -1.9170 -0.7522 1.5108
O -2.3062 -1.7873 1.9521
C -0.8319 0.1244 2.0942
C 0.4136 0.0562 1.2463
C 0.6452 1.0022 0.2484
C 1.7751 0.9243 -0.5527
C 2.6624 -0.1195 -0.3427
N 3.8602 -0.2096 -1.1870
O 4.0292 0.6643 -2.0246
O 4.6148 -1.1525 -1.0005
C 2.4587 -1.0805 0.6345
C 1.3253 -0.9832 1.4297
H -2.0043 2.5228 -3.0289
H -4.3745 -0.9136 -1.9967
H -1.1958 1.1494 2.1431
H -0.6382 -0.2371 3.1002
H -0.0679 1.7998 0.0924
H 1.9760 1.6484 -1.3260
H 3.1754 -1.8762 0.7605
H 1.1451 -1.7238 2.1970